**Deprotonation enthalpies (computed, isolated molecules, 298.15 K, ±0.5 kcal/mol)**

**CC(CO)=NO**

ion formed	atom	deprotonation enthalpy (kcal/mol)
CC(CO)=N[O-]	O	354.9

**CC(CP(C)C)=NO**

ion formed	atom	deprotonation enthalpy (kcal/mol)
CC(CP(C)C)=N[O-]	O	360.7

**CC(Cc1ccccc1)=NO**

ion formed	atom	deprotonation enthalpy (kcal/mol)
CC(Cc1ccccc1)=N[O-]	O	359.8

**CC(Cl)=NO**

ion formed	atom	deprotonation enthalpy (kcal/mol)
CC(Cl)=N[O-]	O	355.1

**CC(N)=NO**

ion formed	atom	deprotonation enthalpy (kcal/mol)
CC(N)=N[O-]	O	368.1
CC([NH-])=NO	N	371.2

**CC(S)=NO**

ion formed	atom	deprotonation enthalpy (kcal/mol)
CC([S-])=NO	S	341.4

**CCC(=NO)c1ccc(C#N)cc1**

ion formed	atom	deprotonation enthalpy (kcal/mol)
CCC(=N[O-])c1ccc(C#N)cc1	O	341.4

**CCC(C)=NO**

ion formed	atom	deprotonation enthalpy (kcal/mol)
CCC(C)=N[O-]	O	366.5

**CCC(COC(F)(F)F)=NO**

ion formed	atom	deprotonation enthalpy (kcal/mol)
CCC(COC(F)(F)F)=N[O-]	O	350.4

**CCC(COC)=NO**

ion formed	atom	deprotonation enthalpy (kcal/mol)
CCC(COC)=N[O-]	O	358.5

**CCC(Cc1ccc(C#N)cc1)=NO**

ion formed	atom	deprotonation enthalpy (kcal/mol)
CCC(Cc1ccc(C#N)cc1)=N[O-]	O	350.7